Calculated geometry and vibrations (gas phase, Å, at the energy minimum):

**CC(C)N1CC[C@H](C(=O)O)CC1=O, C9H15NO3**

Harmonic vibrations (cm^-1): 16, 34, 50, 110, 140, 150, 200, 217, 251, 264, 274, 328, 374, 432, 454, 466, 487, 537, 585, 614, 636, 673, 699, 760, 843, 882, 928, 935, 954, 961, 976, 1008, 1068, 1104, 1117, 1144, 1165, 1184, 1189, 1214, 1252, 1270, 1286, 1300, 1325, 1350, 1360, 1373, 1384, 1404, 1413, 1421, 1433, 1469, 1486, 1493, 1497, 1502, 1511, 1518, 1536, 1713, 1814, 2998, 3033, 3035, 3040, 3048, 3060, 3099, 3103, 3111, 3114, 3124, 3127, 3129, 3136, 3773
Zero-point energy: 6.538 eV
Entropy at 298.15 K (vibrations below 60 cm^-1 counted as 60): 477.5 J/(mol K)
Rotational constants (GHz): 1.713, 0.433, 0.383

28
CC(C)N1CC[C@H](C(=O)O)CC1=O C9H15NO3
H -3.9503 0.3153 1.1791
H -2.6723 1.5307 1.1279
C -2.3633 -1.8250 0.2970
H 2.1487 -0.9607 -0.2853
H 4.8922 0.5264 -1.7283
H -1.8784 -2.1544 1.2171
C 1.3940 0.6830 0.8773
C -2.8726 0.4647 1.2267
C 2.0374 0.1242 -0.3739
H 0.2298 -1.0413 1.3978
C -2.2147 -0.3215 0.1029
H -0.4573 0.4869 1.9264
H 2.0289 0.5298 1.7488
H 1.2552 1.7588 0.7616
O 4.0333 0.0950 -1.6385
H 1.4482 -0.1038 -2.4614
H -2.6863 -0.0489 -0.8374
C -0.3306 0.0905 -1.3506
C 3.4127 0.6934 -0.6012
H -2.5432 0.1355 2.2123
O 3.9195 1.5790 0.0359
H -3.4174 -2.0925 0.3632
H -1.9258 -2.3601 -0.5441
H 1.1726 1.4960 -1.7949
C 1.1337 0.4276 -1.5673
C 0.0610 0.0005 1.1026
O -1.0513 -0.0795 -2.3231
N -0.8038 0.0506 -0.0705

**CN(C)[C@]12OCCC[C@@H]1SCO[C@H]2C(F)(F)F, C10H16F3NO2S**

Harmonic vibrations (cm^-1): 64, 72, 90, 122, 150, 167, 194, 196, 232, 257, 263, 276, 293, 305, 320, 333, 352, 382, 404, 425, 458, 466, 498, 543, 548, 589, 598, 626, 718, 739, 766, 836, 864, 876, 896, 922, 953, 971, 980, 1004, 1037, 1066, 1080, 1105, 1118, 1126, 1132, 1153, 1180, 1185, 1206, 1221, 1226, 1253, 1264, 1289, 1296, 1304, 1320, 1323, 1344, 1363, 1374, 1384, 1395, 1407, 1420, 1444, 1479, 1486, 1490, 1495, 1497, 1503, 1509, 1517, 1533, 2967, 3001, 3039, 3052, 3054, 3064, 3078, 3080, 3082, 3089, 3109, 3111, 3120, 3144, 3148, 3166
Zero-point energy: 7.289 eV
Entropy at 298.15 K (vibrations below 60 cm^-1 counted as 60): 518.2 J/(mol K)
Rotational constants (GHz): 0.558, 0.433, 0.375

33
CN(C)[C@]12OCCC[C@@H]1SCO[C@H]2C(F)(F)F C10H16F3NO2S
H -2.3640 2.8880 0.5184
H -0.2528 -0.0460 -2.7140
H 0.6150 -1.8521 -1.2668
H 0.9979 1.1578 -3.0463
H 2.7706 0.2310 -0.5387
O -1.3969 -0.1072 -0.6823
C -0.6506 1.8146 1.3096
H 2.0922 1.6194 0.3121
C 2.0924 1.0862 -0.6309
C -0.7426 -2.6581 0.0839
H 1.4652 -0.4950 -2.6455
S 1.2968 0.0974 2.3133
N 0.7445 0.7134 -1.0337
H -0.7278 2.1561 2.3425
H -1.3916 1.8190 -1.4353
H 2.4817 1.7534 -1.3999
O 1.5318 -1.8689 0.4971
H 0.6053 -2.2012 2.3189
C -0.0724 -0.1295 -0.1725
C -1.9656 1.2032 -0.7412
C 0.3526 -1.6226 -0.2357
C 1.4420 -1.6495 1.8902
F -0.1799 -3.8497 0.3144
F -1.5690 -2.8062 -0.9483
C 0.7374 0.2987 -2.4290
F -1.4886 -2.3741 1.1609
H -2.7425 1.3305 1.2498
H -2.9647 1.0512 -1.1428
H 0.0573 2.4616 0.7920
C -2.0176 1.8593 0.6277
H -0.9570 -0.2406 1.7280
C -0.1708 0.3708 1.2855
H 2.3718 -2.0109 2.3187

**CN(C)[C@]12OCCC[C@@H]1SCO[C@@H]2C(F)(F)F, C10H16F3NO2S**

Harmonic vibrations (cm^-1): 65, 74, 88, 123, 136, 172, 190, 207, 224, 232, 248, 262, 290, 312, 320, 336, 348, 372, 387, 422, 452, 462, 509, 540, 550, 576, 601, 623, 717, 742, 776, 810, 872, 892, 898, 932, 967, 972, 1002, 1022, 1052, 1069, 1076, 1084, 1118, 1129, 1134, 1153, 1181, 1190, 1197, 1219, 1224, 1252, 1263, 1278, 1299, 1306, 1322, 1334, 1340, 1351, 1367, 1379, 1390, 1422, 1431, 1448, 1479, 1483, 1484, 1490, 1498, 1505, 1512, 1522, 1543, 3002, 3008, 3011, 3018, 3030, 3038, 3053, 3057, 3079, 3083, 3088, 3106, 3120, 3144, 3168, 3172
Zero-point energy: 7.279 eV
Entropy at 298.15 K (vibrations below 60 cm^-1 counted as 60): 520.7 J/(mol K)
Rotational constants (GHz): 0.596, 0.422, 0.334

33
CN(C)[C@]12OCCC[C@@H]1SCO[C@@H]2C(F)(F)F C10H16F3NO2S
H -3.2022 0.8201 0.8091
H 3.2092 -0.1138 0.2980
H 0.6926 -2.8738 -1.6514
H 2.0883 -1.4233 0.6932
C -1.0491 0.3924 -1.0217
C -0.9549 -0.2341 1.3792
H 2.3427 -0.1008 1.8347
N 1.2090 0.3912 0.0906
H 1.0926 2.0734 1.4036
H -1.0358 -1.6643 -2.8417
H -1.0328 0.7539 -3.1402
C -0.0894 -1.1417 -2.6883
C -0.3380 -0.7968 2.6551
C 2.2592 -0.3558 0.7762
S -1.7753 2.0204 -0.7013
H 1.6853 -1.4139 -1.5037
H 2.3868 2.0793 0.1948
C -0.3756 0.3264 -2.3824
H 0.7249 2.4061 -0.2919
O -1.3946 1.0525 1.7582
H 0.4959 -1.2435 -3.6033
F -1.3086 -1.0217 3.5495
H -2.7954 2.4565 1.3970
H 0.5483 0.9048 -2.3653
F 0.5234 0.0488 3.2218
O 0.0190 -1.5756 -0.2826
C -2.4048 1.5609 0.9239
H -1.8954 -0.3020 -1.0353
F 0.2886 -1.9536 2.4558
C 1.3443 1.8134 0.3699
C -0.1098 -0.2068 0.0719
H -1.8114 -0.8863 1.1684
C 0.6630 -1.7921 -1.5419

**C1C[C@H]2C[C@H]3CSCC[C@H]3[C@H]2C1, C11H18S**

Harmonic vibrations (cm^-1): 55, 108, 164, 208, 251, 289, 298, 313, 384, 416, 458, 505, 562, 588, 632, 679, 690, 738, 771, 800, 825, 864, 883, 898, 930, 942, 963, 992, 1006, 1014, 1037, 1038, 1064, 1078, 1087, 1118, 1130, 1145, 1155, 1198, 1220, 1232, 1240, 1246, 1270, 1279, 1300, 1311, 1313, 1319, 1325, 1338, 1340, 1346, 1357, 1367, 1380, 1394, 1409, 1465, 1473, 1484, 1495, 1498, 1512, 1514, 2992, 3021, 3024, 3026, 3030, 3034, 3036, 3037, 3046, 3054, 3061, 3076, 3091, 3094, 3094, 3098, 3104, 3110
Zero-point energy: 7.423 eV
Entropy at 298.15 K (vibrations below 60 cm^-1 counted as 60): 415.2 J/(mol K)
Rotational constants (GHz): 1.720, 0.563, 0.509

30
C1C[C@H]2C[C@H]3CSCC[C@H]3[C@H]2C1 C11H18S
H 0.7148 0.1374 3.1024
H -0.5931 -1.6522 -3.1783
H 2.9197 -0.8971 -1.7203
C -1.3870 -0.1563 -0.9377
H -0.7576 -2.1835 -0.7452
S 1.1746 -0.0957 -3.1471
C -0.3139 -1.2366 -1.0765
H -1.6414 0.8295 3.1835
H -1.0497 0.7640 -1.4185
H -2.3250 -0.4475 -1.4111
H 1.0666 1.2322 -0.5526
H -2.7000 1.7894 1.1576
C -1.5133 0.0305 0.5779
H -0.3790 -1.4308 1.7274
C -0.1756 -0.5009 1.1937
C 2.3395 0.0271 -1.7748
H -2.3405 -0.5751 0.9531
H 1.0163 1.2352 1.7671
C 0.2734 0.5689 2.2048
C -1.6645 1.4526 1.1196
H 0.8627 -2.3639 -2.4886
H -1.1118 2.1508 0.4844
C 1.6355 0.3047 -0.4551
H -0.7914 2.3526 2.9300
C 0.7284 -0.8436 -0.0110
C -0.9967 1.3766 2.4914
H 2.3910 0.4744 0.3158
H 1.3696 -1.7007 0.2162
C 0.2248 -1.4776 -2.4788
H 3.0233 0.8357 -2.0292

**C1C[C@H]2C[C@H]3CSCC[C@@H]3[C@H]2C1, C11H18S**

Harmonic vibrations (cm^-1): 42, 93, 167, 197, 221, 258, 302, 320, 402, 404, 441, 462, 538, 582, 589, 629, 683, 762, 798, 812, 851, 872, 890, 903, 928, 946, 950, 993, 1013, 1027, 1043, 1059, 1074, 1078, 1111, 1121, 1135, 1145, 1156, 1191, 1201, 1232, 1242, 1247, 1264, 1279, 1292, 1309, 1317, 1323, 1326, 1329, 1340, 1346, 1358, 1362, 1374, 1395, 1412, 1469, 1474, 1484, 1493, 1495, 1501, 1512, 2960, 3009, 3018, 3021, 3024, 3027, 3030, 3033, 3036, 3038, 3054, 3068, 3090, 3095, 3095, 3097, 3103, 3104
Zero-point energy: 7.406 eV
Entropy at 298.15 K (vibrations below 60 cm^-1 counted as 60): 420.0 J/(mol K)
Rotational constants (GHz): 1.916, 0.508, 0.427

30
C1C[C@H]2C[C@H]3CSCC[C@@H]3[C@H]2C1 C11H18S
H 1.1619 0.3004 2.1134
H 2.3231 -2.8326 0.2649
H 2.4308 1.2760 1.3843
C -2.5413 -0.2737 -1.0484
H 3.0906 -1.1899 2.2204
C -0.4345 0.6148 0.0352
H 1.0456 -2.2433 1.3259
C 1.8025 -1.9355 0.5986
H -0.7243 0.2179 -2.0479
H -0.4985 2.5142 -0.9613
C 1.8522 0.3607 1.2675
C -1.0278 -0.2277 -1.0936
H -2.8792 -0.7130 -0.1062
C 1.1331 -1.1684 -0.5457
H -2.9552 -0.8665 -1.8642
H 3.5924 -0.7330 0.5943
H -0.3689 2.6304 0.7948
H 1.7691 -1.2250 -1.4306
H 1.5127 0.9760 -0.7893
C -0.3081 -1.5653 -0.9113
C 1.0598 0.3119 -0.0488
C -0.8418 2.0756 -0.0208
H -0.7693 -2.1096 -0.0814
H -2.6582 3.2680 0.0196
H -2.7009 1.8417 1.0529
S -3.2562 1.3805 -1.2338
C -2.3553 2.2240 0.0901
H -0.3674 -2.2019 -1.7937
C 2.7243 -0.8980 1.2369
H -0.8113 0.1913 0.9783

**C1C[C@H]2C[C@H]3CSCC[C@@H]3[C@@H]2C1, C11H18S**

Harmonic vibrations (cm^-1): 82, 104, 134, 166, 242, 247, 313, 325, 342, 398, 431, 472, 526, 560, 630, 670, 719, 749, 761, 788, 812, 863, 888, 910, 922, 955, 966, 993, 1000, 1002, 1036, 1052, 1081, 1098, 1118, 1123, 1156, 1170, 1179, 1187, 1212, 1233, 1247, 1252, 1268, 1273, 1278, 1304, 1313, 1315, 1326, 1331, 1340, 1359, 1367, 1396, 1402, 1411, 1426, 1472, 1478, 1490, 1492, 1498, 1505, 1520, 2971, 2983, 3000, 3011, 3025, 3031, 3038, 3041, 3045, 3047, 3064, 3075, 3091, 3096, 3099, 3101, 3102, 3117
Zero-point energy: 7.415 eV
Entropy at 298.15 K (vibrations below 60 cm^-1 counted as 60): 420.1 J/(mol K)
Rotational constants (GHz): 1.930, 0.503, 0.420

30
C1C[C@H]2C[C@H]3CSCC[C@@H]3[C@@H]2C1 C11H18S
H 2.5064 -0.9659 0.6003
H -2.2355 0.3829 0.8727
C 2.4531 0.5740 2.0893
C -1.1539 0.1558 -0.9966
H 2.2364 -0.1458 2.8807
H -0.9024 -1.6311 0.0877
C -0.9048 -1.6403 -2.5518
H 0.7674 -2.5529 -1.4260
H -0.5216 0.8155 -1.6062
H 0.2612 -0.7025 1.6889
C -0.2026 1.2061 0.8298
H 3.5247 0.7709 2.1054
C -1.5946 0.9739 0.2118
H 2.3171 0.6565 -0.0690
H -0.6415 -1.3477 -3.5670
C 0.3427 -1.5679 -1.6144
H -1.2879 -2.6582 -2.6057
H -2.4839 -0.0978 -2.7295
H -0.5541 2.7852 2.2862
C -1.9813 -0.6773 -1.9570
H 1.1231 -0.9477 -2.0587
C 2.0091 -0.0032 0.7453
H -2.7411 -1.2414 -1.4130
H -0.4579 1.1597 2.9793
C -0.0574 1.8180 2.2058
H 0.3234 1.8732 0.1382
C 0.4994 -0.1707 0.7603
C -0.2377 -0.8952 -0.3811
H -2.1046 1.9067 -0.0283
S 1.6987 2.1674 2.5225